Bond dissociation enthalpy by substituent, calculated (isolated molecules, 298.15 K, ±0.6 kcal/mol):

substituent: molecule; product; bond dissociation enthalpy (kcal/mol)
- 4-aminophenyl: NCCc1cccc(-c2ccc(N)cc2)c1; NCCc1cc[c]c(-c2ccc(N)cc2)c1 + [H]; 112.6
- mercapto: NCCc1cccc(S)c1; NCCc1cc[c]c(S)c1 + [H]; 113.2
- propargyl: C#CCc1cccc(CCN)c1; C#CCc1[c]ccc(CCN)c1 + [H]; 113.2
- formyl: NCCc1cccc(C=O)c1; NCCc1cc[c]c(C=O)c1 + [H]; 113.6
- dimethoxyphosphoryl: COP(=O)(OC)c1cccc(CCN)c1; COP(=O)(OC)c1[c]ccc(CCN)c1 + [H]; 113.8
- methoxycarbonyl: COC(=O)c1cccc(CCN)c1; COC(=O)c1[c]ccc(CCN)c1 + [H]; 113.9
- bromo: NCCc1cccc(Br)c1; NCCc1cc[c]c(Br)c1 + [H]; 114.3
- nitro: NCCc1cccc([N+](=O)[O-])c1; NCCc1cc[c]c([N+](=O)[O-])c1 + [H]; 115.7

- H: O=C(NCF)c1ccccc1; O=C(NCF)c1[c]cccc1 + [H]; 110.6
- dimethylamino: CN(C)C(F)NC(=O)c1ccccc1; CN(C)C(F)NC(=O)c1[c]cccc1 + [H]; 110.8
- phenyl: O=C(NC(F)c1ccccc1)c1ccccc1; O=C(NC(F)c1ccccc1)c1[c]cccc1 + [H]; 110.8
- bromo: O=C(NC(F)Br)c1ccccc1; O=C(NC(F)Br)c1[c]cccc1 + [H]; 110.9
- chloro: O=C(NC(F)Cl)c1ccccc1; O=C(NC(F)Cl)c1[c]cccc1 + [H]; 110.9
- mercapto: O=C(NC(F)S)c1ccccc1; O=C(NC(F)S)c1[c]cccc1 + [H]; 110.9
- cyano: N#CC(F)NC(=O)c1ccccc1; N#CC(F)NC(=O)c1[c]cccc1 + [H]; 111.0
- methylsulfonyl: CS(=O)(=O)C(F)NC(=O)c1ccccc1; CS(=O)(=O)C(F)NC(=O)c1[c]cccc1 + [H]; 111.4